**Computed conformers (gas phase, atoms numbered as in the SMILES, hydrogens last, machine-learned potential, ±0.1 kcal/mol)**

**O/N=C\[C@@H]1CNCN[C@H]1C(F)F**

conformer: shape, energy above the lowest (kcal/mol)
1: H13-O1-N2-C3 -177°; N2-C3-C4-C5 -82°; N8-C9-C10-F11 67°; C3 on C4 equatorial; C10 on C9 equatorial, 0.00
2: H13-O1-N2-C3 178°; N2-C3-C4-C5 -140°; N8-C9-C10-F11 -66°; C3 on C4 equatorial; C10 on C9 equatorial, 0.77
3: H13-O1-N2-C3 179°; N2-C3-C4-C5 64°; N8-C9-C10-F11 64°; C3 on C4 equatorial; C10 on C9 equatorial, 1.28
4: H13-O1-N2-C3 178°; N2-C3-C4-C5 -142°; N8-C9-C10-F11 52°; C3 on C4 equatorial; C10 on C9 equatorial, 1.48
5: H13-O1-N2-C3 -180°; N2-C3-C4-C5 68°; N8-C9-C10-F11 -59°; C3 on C4 equatorial; C10 on C9 equatorial, 2.03

**O=C(O)CC(=O)c1ccc(Cl)cc1**

1: O1-C2-O3-H14 180°; O1-C2-C4-C5 -180°; C2-C4-C5-O6 1°; C4-C5-C7-C8 180°; hydrogen bond O3-H···O6 1.71 Å, 0.00
2: O1-C2-O3-H14 0°; O1-C2-C4-C5 125°; C2-C4-C5-O6 117°; C4-C5-C7-C8 -5°, 0.19
3: O1-C2-O3-H14 -4°; O1-C2-C4-C5 98°; C2-C4-C5-O6 -1°; C4-C5-C7-C8 0°, 0.55
4: O1-C2-O3-H14 -1°; O1-C2-C4-C5 -1°; C2-C4-C5-O6 106°; C4-C5-C7-C8 -179°, 0.75

**C=C(CF)CO/C=C/C(F)F**

1: C1-C2-C3-F4 120°; C1-C2-C5-O6 117°; C2-C5-O6-C7 178°; C5-O6-C7-C8 0°; C7-C8-C9-F10 121°, 0.00
2: C1-C2-C3-F4 127°; C1-C2-C5-O6 7°; C2-C5-O6-C7 80°; C5-O6-C7-C8 -4°; C7-C8-C9-F10 -122°, 0.83
3: C1-C2-C3-F4 121°; C1-C2-C5-O6 120°; C2-C5-O6-C7 178°; C5-O6-C7-C8 1°; C7-C8-C9-F10 120°, 1.08
4: C1-C2-C3-F4 126°; C1-C2-C5-O6 4°; C2-C5-O6-C7 -179°; C5-O6-C7-C8 2°; C7-C8-C9-F10 123°, 1.21
5: C1-C2-C3-F4 119°; C1-C2-C5-O6 110°; C2-C5-O6-C7 98°; C5-O6-C7-C8 -6°; C7-C8-C9-F10 121°, 1.51